Tautomeric equilibria, calculated (isolated molecules, 298.15 K, machine-learned potential, ±0.4 kcal/mol)

tautomer A	tautomer B	ΔH (A to B) (kcal/mol)	ΔG (A to B) (kcal/mol)
CC(O)=NCOCF	CC(=O)NCOCF	-12.7	-13.6
C=C(O)NCOCF	CC(=O)NCOCF	-23.5	-24.1